Calculated bond dissociation enthalpies (gas phase, 298.15 K, some bonds left out, ±0.02 eV)

CCC=CC(=O)CSC

bond  radicals formed           bond dissociation enthalpy (eV)
C-H   CCC=[C]C(=O)CSC + [H]     4.697
C-H   CC[C]=CC(=O)CSC + [H]     4.660
C-H   [CH2]CC=CC(=O)CSC + [H]   4.435
C-C   [CH2]C + [CH]=CC(=O)CSC   4.399
C-C   [CH]=CCC + CSC[C]=O       4.257
C-H   [CH2]SCC(=O)C=CCC + [H]   4.099
C-H   CCC=CC(=O)[CH]SC + [H]    3.644
C-C   CCC=C[C]=O + [CH2]SC      3.292
C-S   CCC=CC(=O)C[S] + [CH3]    3.259
C-C   [CH3] + [CH2]C=CC(=O)CSC  3.137
C-S   [CH2]C(=O)C=CCC + C[S]    2.936

CCCC(=O)C=CCN

bond  radicals formed           bond dissociation enthalpy (eV)
C-H   CCCC(=O)[C]=CCN + [H]     4.752
C-H   CCCC(=O)C=[C]CN + [H]     4.662
C-H   [CH2]CCC(=O)C=CCN + [H]   4.398
N-H   CCCC(=O)C=CC[NH] + [H]    4.342
C-H   C[CH]CC(=O)C=CCN + [H]    4.283
C-C   CCC[C]=O + [CH]=CCN       4.191
C-C   [CH]=CC(=O)CCC + [CH2]N   4.075
C-H   CC[CH]C(=O)C=CCN + [H]    3.962
C-C   [CH3] + [CH2]CC(=O)C=CCN  3.874
C-C   [CH2]CC + NCC=C[C]=O      3.613
C-C   [CH2]C + [CH2]C(=O)C=CCN  3.605
C-H   CCCC(=O)C=C[CH]N + [H]    3.154
C-N   [CH2]C=CC(=O)CCC + [NH2]  2.964

CCCC(=O)C=CCS

bond  radicals formed           bond dissociation enthalpy (eV)
C-H   CCCC(=O)[C]=CCS + [H]     4.755
C-H   CCCC(=O)C=[C]CS + [H]     4.676
C-H   [CH2]CCC(=O)C=CCS + [H]   4.409
C-H   C[CH]CC(=O)C=CCS + [H]    4.276
C-C   CCC[C]=O + [CH]=CCS       4.180
C-C   [CH]=CC(=O)CCC + [CH2]S   4.119
C-H   CC[CH]C(=O)C=CCS + [H]    3.967
C-C   [CH3] + [CH2]CC(=O)C=CCS  3.880
S-H   CCCC(=O)C=CC[S] + [H]     3.802
C-C   [CH2]C + [CH2]C(=O)C=CCS  3.630
C-C   [CH2]CC + O=[C]C=CCS      3.628
C-H   CCCC(=O)C=C[CH]S + [H]    3.409
C-S   [CH2]C=CC(=O)CCC + [SH]   2.488